**Calculated bond dissociation enthalpy by substituent (isolated molecules, 298.15 K, machine-learned potential, ±0.5 kcal/mol)**

substituent: molecule | product | bond dissociation enthalpy (kcal/mol)
4-methoxyphenyl: COc1ccc(CC(Br)CCO)cc1 | [CH2]c1ccc(OC)cc1 + OCC[CH]Br | 77.7
4-(trifluoromethyl)phenyl: OCCC(Br)Cc1ccc(C(F)(F)F)cc1 | OCC[CH]Br + [CH2]c1ccc(C(F)(F)F)cc1 | 78.0
propynyl: CC#CCC(Br)CCO | [CH2]C#CC + OCC[CH]Br | 78.0
cyclopropyl: OCCC(Br)CC1CC1 | OCC[CH]Br + [CH2]C1CC1 | 87.4
tert-butyl: CC(C)(C)CC(Br)CCO | [CH2]C(C)(C)C + OCC[CH]Br | 87.8
ethyl: CCCC(Br)CCO | [CH2]CC + OCC[CH]Br | 89.3
H: CC(Br)CCO | [CH3] + OCC[CH]Br | 90.4
fluoro: OCCC(Br)CF | OCC[CH]Br + [CH2]F | 91.3

amino: NC1CCN=N1 | N[C]1CCN=N1 + [H] | 75.2
4-pyridyl: c1cc(C2CCN=N2)ccn1 | c1cc([C]2CCN=N2)ccn1 + [H] | 77.0
acetyl: CC(=O)C1CCN=N1 | CC(=O)[C]1CCN=N1 + [H] | 80.8
phenoxy: c1ccc(OC2CCN=N2)cc1 | c1ccc(O[C]2CCN=N2)cc1 + [H] | 81.2
cyclobutyl: C1CC(C2CCN=N2)C1 | C1CC([C]2CCN=N2)C1 + [H] | 82.7
tert-butyl: CC(C)(C)C1CCN=N1 | CC(C)(C)[C]1CCN=N1 + [H] | 83.4
fluoromethyl: FCC1CCN=N1 | FC[C]1CCN=N1 + [H] | 85.3
methylsulfonyl: CS(=O)(=O)C1CCN=N1 | CS(=O)(=O)[C]1CCN=N1 + [H] | 88.9

amino: COC(=O)c1cccc2ccc(N)cc12 | COC(=O)c1[c]ccc2ccc(N)cc12 + [H] | 112.6
ethyl: CCc1ccc2cccc(C(=O)OC)c2c1 | CCc1ccc2cc[c]c(C(=O)OC)c2c1 + [H] | 112.8
mercapto: COC(=O)c1cccc2ccc(S)cc12 | COC(=O)c1[c]ccc2ccc(S)cc12 + [H] | 112.8
aminomethyl: COC(=O)c1cccc2ccc(CN)cc12 | COC(=O)c1[c]ccc2ccc(CN)cc12 + [H] | 112.9
hydroxymethyl: COC(=O)c1cccc2ccc(CO)cc12 | COC(=O)c1[c]ccc2ccc(CO)cc12 + [H] | 113.0
acetoxy: COC(=O)c1cccc2ccc(OC(C)=O)cc12 | COC(=O)c1[c]ccc2ccc(OC(C)=O)cc12 + [H] | 113.0
trifluoromethyl: COC(=O)c1cccc2ccc(C(F)(F)F)cc12 | COC(=O)c1[c]ccc2ccc(C(F)(F)F)cc12 + [H] | 113.2
cyano: COC(=O)c1cccc2ccc(C#N)cc12 | COC(=O)c1[c]ccc2ccc(C#N)cc12 + [H] | 113.3